Calculated enthalpies of homolysis of COc1ccc(F)nc1 (gas phase, 298.15 K, from a machine-learned potential, ±2 kJ/mol):

bond,radicals formed,enthalpy of homolysis (kJ/mol)
C-O,[CH3] + [O]c1ccc(F)nc1,273
C-H,[CH2]Oc1ccc(F)nc1 + [H],411
C-O,C[O] + Fc1cc[c]cn1,427
C-H,COc1[c]nc(F)cc1 + [H],450
C-H,COc1[c]cc(F)nc1 + [H],474
C-H,COc1c[c]c(F)nc1 + [H],479
C-F,COc1cc[c]nc1 + [F],528